# Conformers of O=[N+]([O-])c1cccc(/C=C\CBr)c1, calculated (gas phase, atoms numbered as in the SMILES, hydrogens last, from a machine-learned potential, ±0.4 kJ/mol)

conformer	shape	ΔE (kJ/mol)
1	O1-N2-C4-C5 1°; C7-C8-C9-C10 40°; C9-C10-C11-Br12 -104°	0.0
2	O1-N2-C4-C5 -180°; C7-C8-C9-C10 -143°; C9-C10-C11-Br12 -104°	1.7